# Reaction energies, computed (gas phase, 298.15 K, from a machine-learned potential, ±0.7 kcal/mol)

reaction: type, reaction enthalpy (kcal/mol)
Nc1ncccc1CO + chlorine (ClCl) ⇌ Nc1nccc(Cl)c1CO + hydrogen chloride (Cl): chlorination of the aromatic ring, -30.1
Nc1ncccc1CO + nitric acid (O[N+](=O)[O-]) ⇌ Nc1nc([N+](=O)[O-])ccc1CO + water (O): nitration of the aromatic ring with nitric acid, -30.7